# Computed bond dissociation enthalpy by substituent (isolated molecules, 298.15 K, ±3 kJ/mol)

substituent: molecule, product, bond dissociation enthalpy (kJ/mol)
propynyl: CC#CC(N)C(=O)NCC1CCC1, CC#C[CH]N + O=[C]NCC1CCC1, 293
cyano: N#CC(N)C(=O)NCC1CCC1, N#C[CH]N + O=[C]NCC1CCC1, 294
4-aminophenyl: Nc1ccc(C(N)C(=O)NCC2CCC2)cc1, N[CH]c1ccc(N)cc1 + O=[C]NCC1CCC1, 298
dimethylphosphino: CP(C)C(N)C(=O)NCC1CCC1, CP(C)[CH]N + O=[C]NCC1CCC1, 338
H: NCC(=O)NCC1CCC1, [CH2]N + O=[C]NCC1CCC1, 345
phenoxy: NC(Oc1ccccc1)C(=O)NCC1CCC1, N[CH]Oc1ccccc1 + O=[C]NCC1CCC1, 357